Bonds broken and formed, computed (isolated molecules, 298.15 K, bond dissociation enthalpies in kJ/mol, ±1.9 kJ/mol)

C=COCCCl + [H][H] -> Cl + C=COCC
Broken: Cl-C in C=COCCCl 353.7, H-H in [H][H] 435.4
Formed: Cl-H in Cl 431.1, C-H in C=COCC 429.8
ΔH = 789.1 - 860.9 = -71.8 kJ/mol

C=COCCc1ccccc1 + C -> C=COC + CCc1ccccc1
Broken: O-C in C=COCCc1ccccc1 279.9, C-H in C 438.0
Formed: O-C in C=COC 268.2, C-H in CCc1ccccc1 425.8
ΔH = 717.9 - 694.0 = 23.9 kJ/mol

C=COCNC(C)=O + [H][H] -> CC(=O)NCO + C=C
Broken: O-C in C=COCNC(C)=O 420.3, H-H in [H][H] 435.4
Formed: O-H in CC(=O)NCO 450.6, C-H in C=C 462.1
ΔH = 855.7 - 912.7 = -57.0 kJ/mol